## Computed geometry (isolated molecules, Å, at the energy minimum)

20
C10H8ClN
C -0.2660 -0.3177 -0.7896
C 1.5122 -1.3662 -2.0624
C 1.6781 -1.2054 0.3454
C 0.2739 -0.7440 -2.0058
H -1.4405 3.0745 0.7152
C 0.4450 -0.5673 0.3870
C -1.6014 0.3243 -0.8169
H -1.7672 0.8507 4.2803
C -1.4214 1.5732 2.1600
Cl 3.7431 -2.3786 -0.9331
H -2.2904 -0.1058 -1.5422
H -0.2803 -0.5800 -2.9207
N -2.0601 1.3101 -0.1522
C -1.1890 2.0170 0.7861
H 1.9348 -1.6837 -3.0037
H -0.1275 1.9063 0.5476
H 2.2251 -1.4087 1.2538
H 0.0265 -0.2921 1.3446
C 2.2055 -1.5903 -0.8798
C -1.6006 1.1839 3.2862

Structure: C#CC/N=C\c1ccc(Cl)cc1

15
C7H5BrN2
N 0.8877 0.8423 -1.7615
H -1.8171 1.5529 -1.3334
C 0.5749 -0.3375 0.1869
C -0.1077 -0.8240 1.2967
Br 3.5764 0.2507 -2.3490
H 0.3612 -1.4771 2.0184
C -0.0213 0.5114 -0.7594
H 2.6040 -1.0554 0.1478
C -1.3512 0.9017 -0.6089
C 1.9673 0.2160 -1.4163
H -2.0018 -0.7759 2.2776
N 1.8686 -0.5131 -0.2655
C -2.0402 0.4240 0.4940
H -3.0720 0.7089 0.6411
C -1.4287 -0.4251 1.4314

Structure: Brc1nc2ccccc2[nH]1

28
C12H13N3
C -1.2587 2.8409 1.4878
H 0.5643 -3.7537 0.0057
C -1.2792 1.5368 -0.5402
C 0.8449 0.5977 -1.5248
H 1.9960 -1.1843 -1.7938
H -3.0377 2.3187 0.4063
H 1.4906 -3.3125 -1.2640
C 1.4407 -0.7059 -0.9847
N -1.6101 -1.9000 -2.0821
C 0.1092 1.4184 -0.4995
C -0.8488 -2.4649 1.5467
H 1.8860 1.9650 0.5769
H -1.8301 1.0589 -1.3401
C 0.1294 2.7419 1.5283
H -0.6012 -0.4713 0.9728
C -0.7175 -1.8383 -1.3485
C 0.4554 -1.7572 -0.4414
C 0.8058 2.0373 0.5402
N -1.4736 -3.3412 1.9687
H -1.7863 3.3865 2.2569
H 0.1777 0.3723 -2.3572
C -0.0295 -1.3963 0.9766
H 2.1579 -0.5050 -0.1877
N 1.1698 -3.0225 -0.3495
C -1.9605 2.2417 0.4486
H 0.6827 3.2151 2.3273
H 0.8515 -1.2612 1.6024
H 1.6712 1.1831 -1.9317

Structure: N#CC[C@@](N)(C#N)CCc1ccccc1

16
C4H8ClNOS
O 0.7580 0.7546 -1.8160
S -1.3388 2.4504 0.4627
H 0.9649 -2.4258 -0.5715
H 0.9912 2.5545 -0.1514
H -1.5676 2.6126 -0.8455
C -0.3602 -0.8195 1.1714
N -0.0136 -0.6143 -0.1811
H -0.9889 -1.6982 1.2624
C 0.1811 -1.8001 -0.9994
Cl 1.0801 -1.1533 2.2339
H 0.6918 1.5506 1.2742
H 0.4711 -1.4835 -1.9939
C 0.3438 1.7944 0.2721
C 0.3918 0.6062 -0.6660
H -0.7461 -2.3685 -1.0504
H -0.8588 0.0400 1.5988

Structure: CN(CCl)C(=O)CS

8
C2H3ClF2
C 0.6482 0.2767 -0.2713
H -1.4043 0.4776 0.4430
C -0.6842 -0.2849 0.1528
F -0.5272 -1.1417 1.1859
Cl 1.2833 1.3479 0.9881
F -1.1933 -0.9937 -0.8884
H 0.5267 0.8537 -1.1818
H 1.3509 -0.5357 -0.4283

Structure: FC(F)CCl

19
C5H10N2S2
C -0.4535 -0.2629 1.3803
H -0.2386 2.5209 0.8855
S -1.9707 -2.0074 -0.0659
C 0.1683 1.7779 0.2137
N -0.4658 0.4998 0.2737
H 2.1352 0.8738 -0.1554
S 0.3923 0.0810 2.7629
H 2.2056 2.5991 0.4345
C 0.6593 2.2196 -1.1309
H -1.1398 0.2563 -0.4383
H 0.1900 -2.1092 -1.1286
N -1.2189 -1.4086 1.3108
H -1.0090 -3.2057 -1.8483
C -0.6026 -2.8218 -0.9135
H 0.5241 1.5349 -1.9552
H -0.2214 -3.6465 -0.3177
H -1.1500 -1.9906 2.1301
C 1.6373 1.8255 -0.0564
H 0.5581 3.2637 -1.3811

Structure: CSNC(=S)NC1CC1